Bonds broken and formed (computed, gas phase, 298.15 K, bond dissociation enthalpies in kcal/mol, from a machine-learned potential, ±0.5 kcal/mol)

C=CC(OC#N)SC + methane (C) → C=CC(C)SC + N#CO; broken C-O in C=CC(OC#N)SC 48.2, C-H in methane (C) 104.7; formed C-C in C=CC(C)SC 72.2, O-H in N#CO 85.9; ΔH 152.9 - 158.1 = -5.2 kcal/mol